Geometry and vibrations, computed (isolated molecules, Å, at the energy minimum)

O=Cc1cnc(Br)cn1, C5H3BrN2O:

Frequencies (harmonic, cm-1): 68, 140, 161, 257, 305, 320, 418, 490, 522, 626, 715, 767, 864, 925, 970, 1022, 1038, 1128, 1197, 1253, 1304, 1344, 1395, 1484, 1565, 1598, 1764, 2985, 3205, 3210
Zero-point energy: 197.6 kJ/mol
Entropy at 298.15 K (vibrations below 60 cm^-1 counted as 60): 374.2 J/(mol K)
Rotational constants (GHz): 5.347, 0.486, 0.446

12
O=Cc1cnc(Br)cn1 C5H3BrN2O
C 0.046 0.212 1.176
C 0.532 0.641 -1.414
N 0.777 1.290 0.876
C -0.434 -0.639 0.188
N -0.193 -0.426 -1.111
C 1.008 1.486 -0.406
H -0.163 0.019 2.219
H -1.572 -2.422 -0.355
H 0.745 0.839 -2.454
O -1.529 -2.151 1.652
Br 2.031 2.989 -0.892
C -1.247 -1.838 0.521

NC(=O)[C@H]1CC[C@H](F)C1, C6H10FNO:

Frequencies (harmonic, cm-1): 31, 46, 149, 172, 235, 271, 346, 393, 442, 572, 595, 655, 727, 774, 800, 856, 880, 929, 948, 965, 1011, 1046, 1076, 1094, 1101, 1184, 1225, 1230, 1267, 1297, 1323, 1331, 1359, 1367, 1386, 1432, 1470, 1483, 1503, 1628, 1761, 3064, 3067, 3074, 3079, 3108, 3117, 3130, 3135, 3610, 3752
Zero-point energy: 421.6 kJ/mol
Entropy at 298.15 K (vibrations below 60 cm^-1 counted as 60): 390.3 J/(mol K)
Rotational constants (GHz): 3.572, 1.003, 0.989

19
NC(=O)[C@H]1CC[C@H](F)C1 C6H10FNO
C 0.793 -0.582 1.430
H -1.900 0.822 0.427
H 0.683 1.741 0.556
F -0.416 1.208 -2.486
C 0.677 1.180 -0.378
H -0.734 -1.258 -1.473
H -0.916 2.527 -1.061
H 1.458 -2.016 2.716
N 1.425 -1.742 1.751
C -0.791 -0.795 -0.490
C -1.606 0.495 -0.572
O 0.354 0.170 2.280
H -2.494 0.414 -1.195
C 0.627 -0.328 -0.056
H 1.729 -2.385 1.047
H 1.389 -0.878 -0.605
H -1.218 -1.521 0.201
C -0.607 1.486 -1.125
H 1.547 1.461 -0.966

NC(=O)[C@H]1CC[C@@H](F)C1, C6H10FNO:

Frequencies (harmonic, cm-1): 50, 103, 166, 238, 274, 342, 381, 390, 437, 550, 602, 638, 754, 772, 778, 851, 865, 930, 963, 975, 998, 1034, 1061, 1099, 1110, 1173, 1211, 1246, 1287, 1311, 1329, 1344, 1354, 1366, 1381, 1390, 1478, 1489, 1510, 1640, 1760, 3054, 3070, 3073, 3110, 3114, 3123, 3127, 3134, 3588, 3727
Zero-point energy: 423.2 kJ/mol
Entropy at 298.15 K (vibrations below 60 cm^-1 counted as 60): 379.1 J/(mol K)
Rotational constants (GHz): 2.888, 1.253, 1.089

19
NC(=O)[C@H]1CC[C@@H](F)C1 C6H10FNO
C -1.468 0.337 1.061
H 0.326 1.730 -1.007
H 1.845 0.081 0.778
C -1.233 0.305 -0.452
H -1.393 -0.706 -0.824
H -1.901 0.965 -0.998
F -0.017 -1.500 1.401
H 1.546 -2.039 -2.057
N 1.204 -1.421 -1.344
H -2.290 -0.294 1.392
C 0.889 0.600 0.770
C -0.139 -0.112 1.624
H -1.657 1.356 1.404
C 0.927 -0.139 -1.704
H 0.880 -1.802 -0.473
C 0.256 0.710 -0.640
H 1.051 1.596 1.183
O 1.189 0.299 -2.809
H -0.017 0.034 2.695

N#CC[C@](O)(C#N)C[SiH3], C5H8N2OSi:

Frequencies (harmonic, cm-1): 61, 84, 98, 120, 164, 185, 207, 290, 364, 387, 392, 419, 480, 536, 552, 594, 708, 735, 760, 853, 906, 942, 952, 961, 973, 1059, 1065, 1137, 1200, 1252, 1312, 1324, 1391, 1451, 1466, 2258, 2274, 2286, 2287, 2298, 3047, 3075, 3105, 3132, 3780
Zero-point energy: 316.5 kJ/mol
Entropy at 298.15 K (vibrations below 60 cm^-1 counted as 60): 425.8 J/(mol K)
Rotational constants (GHz): 2.562, 0.847, 0.748

17
N#CC[C@](O)(C#N)C[SiH3] C5H8N2OSi
C -0.980 -1.214 -0.411
Si 1.742 0.116 -1.812
C 1.183 -0.112 -0.020
H -0.394 -0.857 2.174
C -0.326 -0.015 0.170
H 3.133 -0.370 -1.899
O -0.750 1.149 -0.504
C -0.684 0.063 1.667
H -0.131 0.894 2.101
H 0.882 -0.679 -2.704
N -3.246 0.526 1.915
H 1.652 0.663 0.590
H 1.532 -1.077 0.351
C -2.114 0.300 1.850
N -1.492 -2.156 -0.843
H -1.708 1.232 -0.434
H 1.701 1.536 -2.190

O=C(CCc1ccccc1)OCBr, C10H11BrO2:

Frequencies (harmonic, cm-1): 16, 29, 34, 63, 91, 144, 184, 280, 302, 345, 374, 411, 466, 504, 566, 590, 629, 652, 676, 712, 765, 783, 821, 861, 923, 958, 970, 989, 989, 1006, 1020, 1029, 1051, 1082, 1106, 1160, 1174, 1200, 1210, 1234, 1243, 1289, 1330, 1335, 1362, 1375, 1403, 1468, 1478, 1488, 1493, 1534, 1632, 1654, 1817, 3047, 3061, 3106, 3119, 3133, 3164, 3181, 3189, 3198, 3207, 3222
Zero-point energy: 502.0 kJ/mol
Entropy at 298.15 K (vibrations below 60 cm^-1 counted as 60): 475.8 J/(mol K)
Rotational constants (GHz): 1.634, 0.212, 0.205

24
O=C(CCc1ccccc1)OCBr C10H11BrO2
C -0.783 1.534 0.781
C -1.716 0.571 0.050
H -0.852 -1.986 0.401
C 0.077 -0.612 -3.084
H 0.990 -2.525 -3.431
Br 1.700 1.639 4.663
C 0.118 0.821 1.749
H -0.925 1.181 -2.469
H 0.390 -3.405 -1.198
C -0.629 0.178 -2.185
H -1.358 2.251 1.373
H -2.237 -0.043 0.783
C 0.110 -2.399 -1.476
O -0.130 -0.200 2.327
H 3.141 1.364 2.665
C -0.975 -0.308 -0.923
H -2.464 1.156 -0.484
H 2.098 -0.091 2.935
C 0.448 -1.906 -2.731
H -0.173 2.107 0.085
O 1.283 1.509 1.921
C 2.152 0.990 2.887
H 0.330 -0.222 -4.060
C -0.595 -1.604 -0.578

CP(C)NS(=O)(=O)c1noc([C@](C)(CCO)c2c[nH]nn2)n1, C10H17N6O4PS:

Frequencies (harmonic, cm-1): 12, 21, 23, 44, 53, 61, 78, 95, 125, 135, 140, 153, 181, 197, 204, 219, 233, 247, 258, 263, 284, 288, 308, 327, 344, 365, 382, 417, 424, 429, 443, 470, 548, 558, 588, 600, 632, 696, 702, 715, 726, 743, 768, 773, 792, 821, 836, 876, 883, 889, 900, 927, 975, 978, 991, 1001, 1010, 1014, 1033, 1043, 1062, 1091, 1127, 1132, 1138, 1179, 1204, 1216, 1272, 1282, 1295, 1306, 1319, 1334, 1339, 1341, 1362, 1384, 1393, 1412, 1434, 1440, 1461, 1467, 1472, 1478, 1484, 1496, 1496, 1505, 1517, 1519, 1586, 1603, 3026, 3030, 3033, 3048, 3051, 3094, 3111, 3112, 3118, 3130, 3137, 3143, 3152, 3296, 3554, 3667, 3808
Zero-point energy: 782.9 kJ/mol
Entropy at 298.15 K (vibrations below 60 cm^-1 counted as 60): 668.7 J/(mol K)
Rotational constants (GHz): 0.476, 0.133, 0.122

39
CP(C)NS(=O)(=O)c1noc([C@](C)(CCO)c2c[nH]nn2)n1 C10H17N6O4PS
C -1.513 2.871 1.095
H 0.935 1.971 1.460
H 5.412 -2.069 -1.965
C -3.122 1.846 -0.534
H -3.487 0.925 -0.986
C -0.965 0.794 -0.144
N 0.049 -0.951 -1.016
H 4.539 -3.293 -2.916
N -4.238 0.169 3.056
C 0.656 0.173 -1.265
N 0.071 1.294 -0.749
C -0.638 2.725 2.331
H 1.078 -3.535 -1.174
H -3.964 2.358 -0.077
P 3.162 -2.324 -1.127
H -0.964 3.370 0.294
H -2.685 2.475 -1.308
H -3.144 -1.216 4.057
H 5.144 -3.681 -1.292
C 2.103 -3.778 -1.446
H -0.199 3.695 2.578
C -2.066 1.543 0.544
O 0.368 1.732 2.199
C 4.708 -2.898 -1.914
O -1.056 -0.537 -0.261
N 2.565 -1.300 -2.402
H -1.154 -0.678 2.516
H -1.243 2.411 3.180
S 2.167 0.245 -2.189
H 2.208 -1.677 -3.270
N -3.961 0.942 2.046
O 1.841 0.785 -3.464
H 2.448 -4.602 -0.822
H 2.140 -4.093 -2.491
O 3.108 0.860 -1.321
C -2.129 -0.233 2.466
H -2.366 3.500 1.354
C -2.676 0.724 1.648
N -3.133 -0.543 3.312